## Geometry, computed (isolated molecules, Å, at the energy minimum)

27
C8H13F2NO3
O -0.22 1.40 -2.10
C 0.60 -2.04 0.00
C -0.10 2.13 -0.92
H 0.88 -0.94 -1.66
H 1.91 0.49 2.02
H -0.08 -2.85 0.29
C -1.26 0.44 -1.95
F -2.15 -0.56 1.83
O 2.74 -0.12 0.22
C -0.91 -0.53 -0.84
H 0.14 -1.28 1.99
C 0.57 -0.91 1.06
H -2.20 0.95 -1.73
H -1.05 1.03 2.32
C -0.38 0.15 0.44
C -1.46 0.54 1.44
H 1.59 -2.46 -0.12
O 0.39 1.32 0.15
F -2.36 1.38 0.87
H -1.80 -1.11 -0.58
C 1.97 -0.39 1.38
H -1.34 -0.08 -2.89
H -1.06 2.57 -0.64
H 2.31 0.63 -0.19
H 0.66 2.89 -1.07
H 2.50 -1.17 1.92
N 0.12 -1.47 -1.25

Structure: OC[C@@H]1CN[C@@H]2COCO[C@]12C(F)F

27
C8H13F2NO3
H -0.45 1.53 2.06
H 0.49 -2.41 -1.04
H 2.79 -1.27 -1.40
O 0.28 1.53 -0.44
H 2.02 -0.74 0.88
F 0.18 -0.28 2.64
C -1.06 -0.43 -0.02
H -1.38 1.58 -1.69
O 1.30 -0.31 -2.37
H -0.91 -1.82 1.43
C 0.51 -2.06 -0.01
H -0.95 3.09 -0.82
C 0.30 0.79 1.79
H -3.15 0.10 -0.19
C 2.11 -0.44 -1.21
H -1.04 -0.47 -1.11
C 0.22 0.33 0.34
H 0.96 -2.83 0.61
C 1.31 -0.72 0.05
N -0.88 -1.80 0.42
H 2.72 0.46 -1.07
C -2.28 0.35 0.41
F 1.53 1.32 2.03
H 0.89 0.55 -2.29
H -2.51 0.19 1.46
O -1.96 1.75 0.27
C -1.04 2.01 -0.74

Structure: OC[C@@H]1CN[C@H]2COCO[C@]12C(F)F

55
C17H32N4O2
H -0.84 5.92 -0.74
H -3.98 -3.60 -1.58
H -3.25 -0.87 -1.06
C -1.82 -3.18 0.90
H 2.55 -0.52 0.12
C 1.52 2.65 -0.39
C -2.13 -5.57 0.36
H -2.10 -5.11 -1.73
N 2.52 3.67 1.55
H -0.59 1.58 0.88
C -2.50 -2.84 -0.42
C 3.84 0.93 -0.58
H 1.19 5.31 1.59
C 0.72 1.43 -0.85
H 0.01 1.76 -1.62
H -3.59 -5.88 -1.19
H 3.18 4.24 1.04
H 4.79 0.41 -0.42
C -2.84 -5.14 -0.92
O 0.09 6.15 -0.65
H -3.89 -1.49 0.47
C -3.00 -1.44 -0.16
H -0.06 -1.97 0.62
N 3.74 1.91 0.50
C 0.86 5.00 -0.96
H 1.89 1.72 1.52
H -0.40 3.61 0.04
H 3.91 1.45 -1.53
H -0.67 -4.80 1.78
H -1.64 -6.53 0.20
H 1.90 5.33 -0.94
C 0.66 3.87 0.02
H -2.21 -0.10 1.37
H -0.75 -1.79 2.23
C -1.11 -4.52 0.82
H -2.62 -3.25 1.65
C 1.18 4.24 1.43
N 2.79 -0.06 -0.74
O -1.11 0.01 -0.35
H -0.30 -4.45 0.09
H 0.65 4.66 -1.98
C 1.62 0.37 -1.50
C -0.12 0.81 0.26
H 0.54 3.79 2.20
H 2.17 2.95 -1.21
C -1.85 -0.76 0.59
H 1.02 -0.51 -1.72
C 2.42 2.40 0.84
N -3.49 -3.85 -0.73
H 0.51 0.19 0.91
H 1.99 0.75 -2.45
C -1.00 -1.92 1.18
H -2.88 -5.71 1.14
H 4.19 1.57 1.33
H -1.71 -2.80 -1.19

Structure: OC[C@@H]1CN[C@@H]2NCNC[C@@H](CO[C@@H]3C[C@@H]4CCCN[C@H]4C3)[C@@H]12

55
C17H32N4O2
H 3.01 1.98 1.55
H 0.70 -1.35 -3.39
H -0.74 -2.81 -1.98
H 1.50 5.94 2.25
H -0.48 -4.90 -1.14
H -3.87 -4.12 -0.98
H -1.69 3.90 -0.24
H -0.22 5.47 0.76
C 1.37 -1.68 -2.59
C -1.08 1.91 0.47
C 1.66 5.15 1.51
H 1.61 -3.77 0.82
N 1.23 -3.30 0.00
C 0.71 -1.41 -1.24
H 2.26 5.58 0.69
H 0.95 4.21 -0.94
O -1.28 0.82 -0.42
C -1.88 -1.48 -0.79
H -1.95 1.98 1.13
H 2.29 -1.10 -2.66
H -2.94 -2.47 0.81
H 1.85 3.63 2.98
C 0.23 1.78 1.26
H 2.67 -1.79 -0.32
C -0.58 -2.24 -1.06
H 0.52 -0.34 -1.17
H -1.10 -0.63 1.05
C 2.41 3.98 2.12
H -2.47 -5.72 -0.32
C -1.76 -0.34 0.22
H -3.95 -1.97 -0.54
C -0.90 3.17 -0.40
H -2.74 -0.12 0.66
H -2.39 -4.57 1.02
C 1.26 2.52 0.41
C 2.58 2.87 1.09
C -2.99 -2.42 -0.29
H 1.40 -1.33 0.82
C 1.61 -1.89 -0.10
C 0.47 3.74 -0.06
H 3.39 4.31 2.48
H -0.94 2.86 -1.44
N -2.93 -3.76 -0.86
C -0.23 -3.29 0.02
H 1.74 -3.47 -1.94
H 0.12 2.27 2.23
H 1.47 1.91 -0.48
N -0.73 -4.62 -0.20
H -0.61 -2.96 1.00
H -2.20 -1.03 -1.73
H 3.29 3.21 0.33
C -2.17 -4.71 -0.04
O 1.65 -3.05 -2.81
N 0.36 4.69 1.05
H 0.50 0.74 1.43

Structure: OC[C@@H]1CN[C@@H]2NCNC[C@@H](CO[C@H]3C[C@@H]4CCCN[C@@H]4C3)[C@@H]12